Bonds broken and formed (calculated, isolated molecules, 298.15 K, bond dissociation enthalpies in kJ/mol, machine-learned potential, ±2 kJ/mol)

C=CCOC(S)C=C + ClCl → Cl + C=CC(S)OC(Cl)C=C
Broken: H-C in C=CCOC(S)C=C 348.1, Cl-Cl in ClCl 242.0
Formed: H-Cl in Cl 431.1, C-Cl in C=CC(S)OC(Cl)C=C 296.3
ΔH = 590.1 - 727.4 = -137.3 kJ/mol

C=NC(=O)CC#N + O → N#CO + C=NC(C)=O
Broken: C-C in C=NC(=O)CC#N 469.2, O-H in O 496.4
Formed: C-O in N#CO 491.9, C-H in C=NC(C)=O 405.3
ΔH = 965.6 - 897.2 = 68.4 kJ/mol

C=CC(CCl)SC#N + N → NCl + C=CC(C)SC#N
Broken: Cl-C in C=CC(CCl)SC#N 345.1, N-H in N 448.6
Formed: Cl-N in NCl 256.4, C-H in C=CC(C)SC#N 423.8
ΔH = 793.7 - 680.2 = 113.5 kJ/mol